Calculated positions (Å) and forces (eV/Å, ±0.009), distorted molecules. Atoms in the order of the SMILES, hydrogens last

**C=C(C)C1=C[C@@H]1F**

Energy above the relaxed shape: 0.273 eV

C1: at (0.674, 1.718, -0.084); force (5.018, -4.035, 1.814)
C2: at (0.624, 0.349, 0.123); force (-0.717, 1.984, -0.486)
C3: at (1.763, -0.543, 0.514); force (0.041, 0.303, -0.010)
C4: at (-0.662, -0.280, -0.072); force (0.046, -0.129, 0.031)
C5: at (-1.411, -1.357, -0.104); force (-0.054, -0.037, -0.003)
C6: at (-2.072, -0.089, -0.419); force (0.034, -0.033, 0.005)
F7: at (-2.394, 0.178, -1.747); force (-0.004, 0.014, -0.007)
H8: at (-0.112, 2.263, -0.357); force (-3.011, 2.021, -1.035)
H9: at (1.689, 2.172, 0.072); force (-1.302, -0.112, -0.279)
H10: at (1.539, -1.063, 1.447); force (-0.020, 0.026, -0.009)
H11: at (1.930, -1.304, -0.248); force (-0.020, 0.007, -0.028)
H12: at (2.680, 0.028, 0.644); force (0.008, -0.011, 0.003)
H13: at (-1.515, -2.421, -0.007); force (-0.008, -0.002, 0.000)
H14: at (-2.802, 0.399, 0.214); force (-0.010, 0.005, 0.003)

Bond to hydrogen, length, relaxed length, force on H away from its neighbour:
C1–H8 0.995 1.080 3.771
C1–H9 1.123 1.080 -1.261
C3–H10 1.091 1.091 -0.016
C3–H11 1.090 1.090 0.012
C3–H12 1.088 1.088 0.001
C5–H13 1.073 1.073 0.003
C6–H14 1.082 1.082 0.011

**COC[C@@H]1NC(=O)[C@@H]1[Si](C)(C)C**

Energy above the relaxed shape: 0.493 eV

C1: at (-0.130, 2.646, -2.996); force (-0.268, 0.131, -2.195)
O2: at (-1.072, 1.894, -2.301); force (0.500, -0.961, 1.076)
C3: at (-0.411, 0.866, -1.497); force (-1.089, 1.134, -0.391)
C4: at (-1.500, 0.163, -0.727); force (-0.879, -0.521, -1.502)
N5: at (-2.178, 0.969, 0.279); force (1.671, -1.991, 0.411)
C6: at (-1.939, 0.068, 1.303); force (1.057, 0.029, -5.027)
O7: at (-2.266, 0.034, 2.401); force (-1.442, -0.098, 5.243)
C8: at (-1.123, -0.869, 0.373); force (1.497, 2.580, 0.552)
Si9: at (0.677, -1.087, 1.029); force (-0.824, -0.048, -0.264)
C10: at (1.318, 0.472, 1.768); force (0.287, 1.236, 0.072)
C11: at (0.538, -2.359, 2.365); force (-0.327, -1.296, -0.472)
C12: at (1.805, -1.641, -0.322); force (0.972, 0.054, -0.754)
H13: at (0.601, 3.148, -2.397); force (0.345, 0.289, 0.796)
H14: at (0.432, 2.028, -3.736); force (-0.288, 0.171, 0.449)
H15: at (-0.677, 3.405, -3.595); force (0.285, -0.435, 0.510)
H16: at (0.316, 1.356, -0.849); force (0.035, -0.043, 0.152)
H17: at (0.094, 0.179, -2.158); force (0.267, -0.350, -0.303)
H18: at (-2.236, -0.265, -1.488); force (0.908, 0.472, 0.875)
H19: at (-2.745, 1.750, 0.217); force (-1.122, 1.587, -0.184)
H20: at (-1.580, -1.789, 0.259); force (-0.935, -1.930, -0.259)
H21: at (1.442, 1.317, 1.060); force (0.081, -0.610, 0.226)
H22: at (0.653, 0.867, 2.532); force (-0.278, -0.114, 0.158)
H23: at (2.275, 0.322, 2.282); force (-0.050, -0.094, -0.256)
H24: at (0.191, -3.354, 1.969); force (0.263, 0.904, 0.230)
H25: at (1.501, -2.550, 2.831); force (0.104, 0.087, 0.196)
H26: at (-0.189, -2.058, 3.113); force (-0.008, 0.119, 0.183)
H27: at (1.408, -2.506, -0.858); force (0.051, -0.044, 0.097)
H28: at (2.806, -1.913, 0.076); force (-0.586, 0.052, -0.132)
H29: at (2.000, -0.865, -1.093); force (-0.226, -0.311, 0.511)

Bond to hydrogen, length, relaxed length, force on H away from its neighbour:
C1–H13 1.070 1.094 0.817
C1–H14 1.116 1.095 -0.537
C1–H15 1.111 1.086 -0.713
C3–H16 1.090 1.096 0.094
C3–H17 1.079 1.098 0.534
C4–H18 1.142 1.092 -1.345
N5–H19 0.967 1.006 1.951
C8–H20 1.034 1.091 2.160
C10–H21 1.109 1.089 -0.600
C10–H22 1.087 1.091 0.240
C10–H23 1.097 1.092 -0.151
C11–H24 1.126 1.090 -0.961
C11–H25 1.087 1.092 0.161
C11–H26 1.086 1.091 0.164
C12–H27 1.092 1.090 -0.031
C12–H28 1.111 1.092 -0.588
C12–H29 1.111 1.092 -0.611